# Calculated conformers (gas phase, atoms numbered as in the SMILES, hydrogens last, ±0.4 kJ/mol)

## CC(=O)C[C@@H]1NC(=O)[C@@H]1[S@](C)=O

conformer	shape	relative energy (kJ/mol)
1	C1-C2-C4-C5 -178°; C2-C4-C5-N6 -66°; C7-C9-S10-C11 68°	0.00
2	C1-C2-C4-C5 -166°; C2-C4-C5-N6 171°; C7-C9-S10-C11 66°	3.78
3	C1-C2-C4-C5 141°; C2-C4-C5-N6 0°; C7-C9-S10-C11 69°	14.03
4	C1-C2-C4-C5 -159°; C2-C4-C5-N6 -178°; C7-C9-S10-C11 -28°	14.31

## CC(=O)C[C@@H]1NC(=O)[C@H]1[S@@](C)=O

conformer	shape	relative energy (kJ/mol)
1	C1-C2-C4-C5 -175°; C2-C4-C5-N6 -66°; C7-C9-S10-C11 -65°	0.00
2	C1-C2-C4-C5 -173°; C2-C4-C5-N6 -65°; C7-C9-S10-C11 35°	1.00
3	C1-C2-C4-C5 170°; C2-C4-C5-N6 169°; C7-C9-S10-C11 -66°	4.59
4	C1-C2-C4-C5 -104°; C2-C4-C5-N6 52°; C7-C9-S10-C11 -66°	6.33

## CC(=O)C[C@@H]1NC(=O)[C@H]1[S@](C)=O

conformer	shape	relative energy (kJ/mol)
1	C1-C2-C4-C5 -172°; C2-C4-C5-N6 -65°; C7-C9-S10-C11 -74°	0.00
2	C1-C2-C4-C5 -82°; C2-C4-C5-N6 -175°; C7-C9-S10-C11 -72°	11.74

## C[C@@]1(/C(=C/c2ccccc2)OCS(N)(=O)=O)CCSC[C@H]1N

conformer	shape	relative energy (kJ/mol)
1	C1-C2-C3-C4 9°; C3-C4-C5-C6 -60°; C2-C3-O11-C12 149°; C3-O11-C12-S13 -70°; O11-C12-S13-N14 -54°; C1 on C2 axial; C3 on C2 equatorial; N22 on C21 equatorial; hydrogen bond N14-H···N22 2.06 Å; hydrogen bond N22-H···O15 2.18 Å	0.00
2	C1-C2-C3-C4 163°; C3-C4-C5-C6 -148°; C2-C3-O11-C12 -118°; C3-O11-C12-S13 142°; O11-C12-S13-N14 180°; C1 on C2 axial; C3 on C2 equatorial; N22 on C21 equatorial	14.64
3	C1-C2-C3-C4 95°; C3-C4-C5-C6 40°; C2-C3-O11-C12 -141°; C3-O11-C12-S13 96°; O11-C12-S13-N14 59°; C1 on C2 axial; C3 on C2 equatorial; N22 on C21 equatorial; hydrogen bond N14-H···N22 2.08 Å	17.99
4	C1-C2-C3-C4 -125°; C3-C4-C5-C6 41°; C2-C3-O11-C12 -136°; C3-O11-C12-S13 135°; O11-C12-S13-N14 177°; C1 on C2 axial; C3 on C2 equatorial; N22 on C21 equatorial	23.23
5	C1-C2-C3-C4 -17°; C3-C4-C5-C6 -151°; C2-C3-O11-C12 -123°; C3-O11-C12-S13 -170°; O11-C12-S13-N14 -63°; C1 on C2 equatorial; C3 on C2 axial; N22 on C21 axial	23.40